Geometry (computed, isolated molecules, Å, at the energy minimum)

17
C7H8O2
H -2.07 0.72 2.64
H 1.58 1.80 -1.17
C 0.48 0.04 -0.71
C -1.49 -0.42 0.98
C -0.60 -1.90 -0.83
H -0.47 1.21 1.86
C -1.33 0.57 1.86
O 1.63 1.49 0.88
H 2.28 0.78 0.89
C 0.99 -0.72 -1.71
O 0.35 -1.91 -1.80
C -0.58 -0.74 -0.12
C 0.94 1.42 -0.37
H 1.77 -0.55 -2.43
H 0.09 2.09 -0.27
H -2.35 -1.07 1.06
H -1.22 -2.78 -0.76
SMILES: C=Cc1cocc1CO

27
C11H11BrN2O2
H 1.53 -2.11 -2.97
C -0.72 -1.06 0.43
N 0.22 -0.67 -2.23
C -0.15 0.16 0.06
C -0.98 2.56 -2.37
Br 3.87 -2.38 -1.27
C 0.17 1.09 1.04
H 0.20 1.53 3.16
C -0.62 -0.40 2.72
H 0.98 1.14 -1.46
O -0.54 0.15 4.96
H -0.95 -1.79 -0.33
C 2.35 -1.27 -1.24
H -1.85 3.11 -2.72
C -1.10 1.32 -1.90
C 1.41 -1.39 -2.18
O -1.37 -1.77 4.41
C 0.07 0.51 -1.40
H -0.12 -0.54 -3.16
H 2.32 -0.59 -0.40
H -2.06 0.83 -1.85
C -0.95 -1.35 1.77
N -0.86 -0.70 4.14
C -0.05 0.82 2.38
H -1.38 -2.29 2.08
H 0.61 2.04 0.75
H -0.03 3.05 -2.42
SMILES: C=C[C@H](N/C=C/Br)c1ccc([N+](=O)[O-])cc1

27
C11H11BrN2O2
H -0.85 0.98 1.42
H 0.97 -1.42 1.66
C -0.02 -2.79 2.86
C -2.02 -0.88 -1.04
C -0.72 -1.12 -0.32
O 2.06 4.61 0.38
H 0.82 -3.01 3.50
C -2.39 -1.55 -2.13
H 2.51 1.72 -2.14
N 2.29 3.77 -0.47
H -1.81 -2.17 1.10
O 3.11 3.90 -1.37
H -2.66 -0.11 -0.61
H 0.44 3.12 1.32
C 1.77 1.54 -1.38
C 1.05 0.36 -1.32
Br -1.61 -3.72 3.28
N -1.02 -1.55 1.04
H -1.76 -2.31 -2.55
C -0.12 1.15 0.63
C 0.10 0.16 -0.32
H 1.22 -0.41 -2.06
C 0.03 -1.92 1.85
H -0.16 -1.88 -0.87
C 0.59 2.34 0.59
H -3.33 -1.34 -2.62
C 1.53 2.51 -0.42
SMILES: C=C[C@H](N/C=C\Br)c1ccc([N+](=O)[O-])cc1